Computed conformers of C1CCC[C@H](CCC[C@H]2CC[C@H]3CCCC[C@@H]3C2)NCC1 (isolated molecules, atoms numbered as in the SMILES, hydrogens last, ±0.4 kJ/mol)

| conformer | shape | energy above the lowest (kJ/mol) |
| --- | --- | --- |
| 1 | C4-C5-C6-C7 71°; C5-C6-C7-C8 -173°; C6-C7-C8-C9 -57°; C7-C8-C9-C10 -176°; C8 on C9 axial; C13 on C12 equatorial; C16 on C17 equatorial; C11 on C12 equatorial; C18 on C17 equatorial | 0.00 |
| 2 | C4-C5-C6-C7 171°; C5-C6-C7-C8 178°; C6-C7-C8-C9 -180°; C7-C8-C9-C10 -63°; C8 on C9 axial; C13 on C12 equatorial; C16 on C17 equatorial; C11 on C12 equatorial; C18 on C17 equatorial | 9.34 |
| 3 | C4-C5-C6-C7 177°; C5-C6-C7-C8 -66°; C6-C7-C8-C9 -177°; C7-C8-C9-C10 -57°; C8 on C9 axial; C13 on C12 equatorial; C16 on C17 equatorial; C11 on C12 equatorial; C18 on C17 equatorial | 11.99 |
| 4 | C4-C5-C6-C7 71°; C5-C6-C7-C8 -82°; C6-C7-C8-C9 -66°; C7-C8-C9-C10 97°; C8 on C9 axial; C13 on C12 equatorial; C16 on C17 equatorial; C11 on C12 equatorial; C18 on C17 equatorial | 20.63 |
| 5 | C4-C5-C6-C7 -70°; C5-C6-C7-C8 -112°; C6-C7-C8-C9 169°; C7-C8-C9-C10 -79°; C8 on C9 axial; C13 on C12 equatorial; C16 on C17 equatorial; C11 on C12 equatorial; C18 on C17 equatorial | 22.18 |